Vibrations of O=C(CC(F)F)OCc1ccncc1, C9H9F2NO2 (computed, isolated molecules, harmonic)

Harmonic vibrations (cm^-1): 15, 24, 38, 64, 85, 145, 170, 248, 281, 356, 370, 383, 411, 490, 515, 565, 608, 626, 678, 733, 759, 813, 867, 890, 903, 911, 984, 998, 1005, 1009, 1026, 1086, 1093, 1110, 1114, 1152, 1217, 1238, 1252, 1254, 1264, 1304, 1350, 1374, 1402, 1414, 1447, 1451, 1464, 1499, 1532, 1615, 1650, 1795, 3077, 3096, 3131, 3150, 3158, 3174, 3178, 3193, 3209
Zero-point energy: 4.737 eV
Entropy at 298.15 K (vibrations below 60 cm^-1 counted as 60): 474.7 J/(mol K)
Rotational constants (GHz): 1.795, 0.276, 0.272